Computed bond dissociation enthalpy by substituent (isolated molecules, 298.15 K, from a machine-learned potential, ±2 kJ/mol)

substituent	molecule	product	bond dissociation enthalpy (kJ/mol)
vinyl	C=Cc1ccc2nc(C(N)=O)[nH]c2c1	C=Cc1ccc2c(c1)[N]C(C(N)=O)=N2 + [H]	432.7
cyclopropyl	NC(=O)c1nc2ccc(C3CC3)cc2[nH]1	NC(=O)C1=Nc2ccc(C3CC3)cc2[N]1 + [H]	432.7
mercapto	NC(=O)c1nc2ccc(S)cc2[nH]1	NC(=O)C1=Nc2ccc(S)cc2[N]1 + [H]	427.8
fluoro	NC(=O)c1nc2ccc(F)cc2[nH]1	NC(=O)C1=Nc2ccc(F)cc2[N]1 + [H]	441.5
carboxy	NC(=O)c1nc2ccc(C(=O)O)cc2[nH]1	NC(=O)C1=Nc2ccc(C(=O)O)cc2[N]1 + [H]	450.7
ethyl	CCc1ccc2nc(C(N)=O)[nH]c2c1	CCc1ccc2c(c1)[N]C(C(N)=O)=N2 + [H]	439.6
carbamoyl	NC(=O)c1ccc2nc(C(N)=O)[nH]c2c1	NC(=O)C1=Nc2ccc(C(N)=O)cc2[N]1 + [H]	448.5
amino	NC(=O)c1nc2ccc(N)cc2[nH]1	NC(=O)C1=Nc2ccc(N)cc2[N]1 + [H]	407.2